# Deprotonation enthalpies (computed, gas phase, 298.15 K, from a machine-learned potential, ±1.9 kJ/mol)

## NCC1CCSC1

ion formed: atom | deprotonation enthalpy (kJ/mol)
[NH-]CC1CCSC1: N | 1630

## OCCCC(Br)CO

[O-]CC(Br)CCCO: O | 1461
[O-]CCCC(Br)CO: O | 1477